Bonds broken and formed (computed, gas phase, 298.15 K, bond dissociation enthalpies in kJ/mol, machine-learned potential, ±2 kJ/mol):

NC(=O)CCC(=O)O + hydrogen chloride, Cl → O=C(O)Cl + CCC(N)=O: ΔH 48.9 kJ/mol
  broken: C-C in NC(=O)CCC(=O)O 394.9, Cl-H in hydrogen chloride, Cl 431.1
  formed: C-Cl in O=C(O)Cl 352.0, C-H in CCC(N)=O 425.1

C=C(C)CF + ammonia, N → methylamine, CN + C=CCF: ΔH 61.2 kJ/mol
  broken: C-C in C=C(C)CF 423.4, N-H in ammonia, N 448.6
  formed: C-N in methylamine, CN 352.4, C-H in C=CCF 458.4

C#CC(C)(C)CCC + chlorine, ClCl → C#CC(C)(C)CCCl + chloromethane, CCl: ΔH -87.6 kJ/mol
  broken: C-C in C#CC(C)(C)CCC 372.5, Cl-Cl in chlorine, ClCl 242.0
  formed: C-Cl in C#CC(C)(C)CCCl 352.4, C-Cl in chloromethane, CCl 349.7